Tautomers, computed (gas phase, 298.15 K, from a machine-learned potential, ±1.5 kJ/mol)

tautomer A: tautomer B, ΔH (A to B) (kJ/mol), ΔG (A to B) (kJ/mol), B at equilibrium (%)
- CSc1csc(C)n1: C=C1NC(SC)=CS1, 93.7, 95.1, <1
- NC=Cc1ccco1: N=CCc1ccco1, 19.4, 16.4, <1
- CN(C)CC(=O)CO: CN(C)CC(O)=CO, 24.0, 25.7, <1
- CN(C)CC(=O)CO: CN(C)C=C(O)CO, 33.5, 32.7, <1
- CN(C)CC(=O)CO: CN(C)CC(O)C=O, 14.7, 13.7, <1
- N#Cc1cc(O)n[nH]1: N#CC1=NNC(=O)C1, 11.4, 10.0, 2
- N#Cc1cc(O)n[nH]1: N#Cc1cc(O)[nH]n1, 10.7, 10.1, 2
- N#Cc1cc(O)n[nH]1: N#Cc1cc(=O)[nH][nH]1, 39.3, 39.8, <1
- N#Cc1cc(O)n[nH]1: N#CC1=NN=C(O)C1, 69.1, 69.0, <1
- CC(=O)OC(C)C#N: C=C(O)OC(C)C#N, 109.6, 111.9, <1
- N=CC=CCC(=O)O: N=CC=CC=C(O)O, 80.7, 74.0, <1
- N=CC=CCC(=O)O: NC=CC=CC(=O)O, -17.7, -23.3, >99
- N=CC=CCC(=O)O: N=CCC=CC(=O)O, 10.0, 2.5, 27
- NC(=O)c1ccn[nH]1: N=C(O)c1ccn[nH]1, 52.2, 56.7, <1
- NC(=O)c1ccn[nH]1: NC(=O)C1C=CN=N1, 120.0, 122.6, <1
- NC(=O)c1ccn[nH]1: NC(=O)c1cc[nH]n1, -4.4, -2.1, 70
- NC(=O)c1ccn[nH]1: N=C(O)c1cc[nH]n1, 48.3, 53.9, <1
- CC=NC(=O)CS: CC=NC(O)=CS, 37.8, 41.4, <1
- CC=NC(=O)CS: CC=NC(O)C=S, 72.1, 77.0, <1